Bond strengths, calculated (isolated molecules, 298.15 K, some bonds left out, machine-learned potential, ±0.02 eV):

**CCN1CCC(Br)CC1**

| bond | radicals formed | bond dissociation enthalpy (eV) |
| --- | --- | --- |
| C-H | [CH2]CN1CCC(Br)CC1 + [H] (hydrogen atom) | 4.368 |
| C-H | CCN1CC[C](Br)CC1 + [H] (hydrogen atom) | 4.222 |
| C-H | C[CH]N1CCC(Br)CC1 + [H] (hydrogen atom) | 3.992 |
| C-H | CCN1[CH]CC(Br)CC1 + [H] (hydrogen atom) | 3.974 |
| C-C | [CH3] (methyl radical) + [CH2]N1CCC(Br)CC1 | 3.530 |
| C-N | [CH2]C (ethyl radical) + BrC1CC[N]CC1 | 3.487 |
| C-Br | CCN1CC[CH]CC1 + [Br] (bromine atom) | 3.120 |

**CCN1CCC(C(=O)OC)CC1**

| bond | radicals formed | bond dissociation enthalpy (eV) |
| --- | --- | --- |
| C-H | [CH2]CN1CCC(C(=O)OC)CC1 + [H] (hydrogen atom) | 4.379 |
| C-H | CCN1C[CH]C(C(=O)OC)CC1 + [H] (hydrogen atom) | 4.377 |
| C-O | CCN1CCC([C]=O)CC1 + C[O] (methoxy radical) | 4.341 |
| C-H | [CH2]OC(=O)C1CCN(CC)CC1 + [H] (hydrogen atom) | 4.304 |
| C-C | CCN1CC[CH]CC1 + CO[C]=O | 4.031 |
| C-H | C[CH]N1CCC(C(=O)OC)CC1 + [H] (hydrogen atom) | 3.999 |
| C-H | CCN1[CH]CC(C(=O)OC)CC1 + [H] (hydrogen atom) | 3.987 |
| C-H | CCN1CC[C](C(=O)OC)CC1 + [H] (hydrogen atom) | 3.950 |
| C-O | CCN1CCC(C([O])=O)CC1 + [CH3] (methyl radical) | 3.787 |
| C-C | [CH3] (methyl radical) + [CH2]N1CCC(C(=O)OC)CC1 | 3.532 |
| C-N | [CH2]C (ethyl radical) + COC(=O)C1CC[N]CC1 | 3.503 |

**CCN1CCC(C(C)(C)C)CC1**

| bond | radicals formed | bond dissociation enthalpy (eV) |
| --- | --- | --- |
| C-H | [CH2]C(C)(C)C1CCN(CC)CC1 + [H] (hydrogen atom) | 4.405 |
| C-H | [CH2]CN1CCC(C(C)(C)C)CC1 + [H] (hydrogen atom) | 4.378 |
| C-H | CCN1C[CH]C(C(C)(C)C)CC1 + [H] (hydrogen atom) | 4.322 |
| C-H | CCN1CC[C](C(C)(C)C)CC1 + [H] (hydrogen atom) | 4.232 |
| C-H | CCN1[CH]CC(C(C)(C)C)CC1 + [H] (hydrogen atom) | 3.994 |
| C-H | C[CH]N1CCC(C(C)(C)C)CC1 + [H] (hydrogen atom) | 3.993 |
| C-C | CCN1CCC([C](C)C)CC1 + [CH3] (methyl radical) | 3.724 |
| C-C | CCN1CC[CH]CC1 + C[C](C)C (tert-butyl radical) | 3.636 |
| C-C | [CH3] (methyl radical) + [CH2]N1CCC(C(C)(C)C)CC1 | 3.525 |
| C-N | [CH2]C (ethyl radical) + CC(C)(C)C1CC[N]CC1 | 3.487 |

**CCN1CCC(C(F)(F)F)CC1**

| bond | radicals formed | bond dissociation enthalpy (eV) |
| --- | --- | --- |
| C-F | CCN1CCC([C](F)F)CC1 + [F] (fluorine atom) | 5.543 |
| C-H | CCN1C[CH]C(C(F)(F)F)CC1 + [H] (hydrogen atom) | 4.395 |
| C-C | CCN1CC[CH]CC1 + F[C](F)F | 4.393 |
| C-H | [CH2]CN1CCC(C(F)(F)F)CC1 + [H] (hydrogen atom) | 4.382 |
| C-H | CCN1CC[C](C(F)(F)F)CC1 + [H] (hydrogen atom) | 4.328 |
| C-H | C[CH]N1CCC(C(F)(F)F)CC1 + [H] (hydrogen atom) | 4.008 |
| C-H | CCN1[CH]CC(C(F)(F)F)CC1 + [H] (hydrogen atom) | 3.997 |
| C-C | [CH3] (methyl radical) + [CH2]N1CCC(C(F)(F)F)CC1 | 3.545 |
| C-N | [CH2]C (ethyl radical) + FC(F)(F)C1CC[N]CC1 | 3.520 |

**CCN1CCC(C2CC2)CC1**

| bond | radicals formed | bond dissociation enthalpy (eV) |
| --- | --- | --- |
| C-H | CCN1CCC(C2[CH]C2)CC1 + [H] (hydrogen atom) | 4.579 |
| C-H | CCN1CCC([C]2CC2)CC1 + [H] (hydrogen atom) | 4.486 |
| C-H | CCN1C[CH]C(C2CC2)CC1 + [H] (hydrogen atom) | 4.273 |
| C-H | [CH2]CN1CCC(C2CC2)CC1 + [H] (hydrogen atom) | 4.241 |
| C-C | CCN1CC[CH]CC1 + [CH]1CC1 | 4.142 |
| C-H | CCN1CC[C](C2CC2)CC1 + [H] (hydrogen atom) | 4.047 |
| C-H | C[CH]N1CCC(C2CC2)CC1 + [H] (hydrogen atom) | 3.856 |
| C-H | CCN1[CH]CC(C2CC2)CC1 + [H] (hydrogen atom) | 3.853 |
| C-C | [CH3] (methyl radical) + [CH2]N1CCC(C2CC2)CC1 | 3.386 |
| C-N | [CH2]C (ethyl radical) + C1CC(C2CC2)CC[N]1 | 3.350 |

**CCN1CCC(C=O)CC1**

| bond | radicals formed | bond dissociation enthalpy (eV) |
| --- | --- | --- |
| C-H | [CH2]CN1CCC(C=O)CC1 + [H] (hydrogen atom) | 4.379 |
| C-H | CCN1C[CH]C(C=O)CC1 + [H] (hydrogen atom) | 4.364 |
| C-H | C[CH]N1CCC(C=O)CC1 + [H] (hydrogen atom) | 4.001 |
| C-H | CCN1[CH]CC(C=O)CC1 + [H] (hydrogen atom) | 3.995 |
| C-H | CCN1CCC([C]=O)CC1 + [H] (hydrogen atom) | 3.868 |
| C-H | CCN1CC[C](C=O)CC1 + [H] (hydrogen atom) | 3.766 |
| C-C | CCN1CC[CH]CC1 + [CH]=O (formyl radical) | 3.597 |
| C-C | [CH3] (methyl radical) + [CH2]N1CCC(C=O)CC1 | 3.535 |
| C-N | [CH2]C (ethyl radical) + O=CC1CC[N]CC1 | 3.508 |